Calculated tautomers (gas phase, 298.15 K, machine-learned potential, ±0.4 kcal/mol)

| tautomer A | tautomer B | ΔH (A to B) (kcal/mol) | ΔG (A to B) (kcal/mol) | B at equilibrium (%) |
| --- | --- | --- | --- | --- |
| C=C(O)N(C)CC(=O)O | CC(=O)N(C)CC(=O)O | -24.5 | -24.4 | >99 |
| CC(=O)N(C)C=C(O)O | CC(=O)N(C)CC(=O)O | -19.5 | -19.7 | >99 |
| C=C(O)N(C)C=C(O)O | CC(=O)N(C)CC(=O)O | -46.6 | -46.3 | >99 |